Conformers, calculated (gas phase, atoms numbered as in the SMILES, hydrogens last, from a machine-learned potential, ±0.004 eV):

CN(C)[C@@H]1O[C@H]1c1ccc(F)cc1

conformer: shape, ΔE (eV)
1: C1-N2-C4-O5 -79°; O5-C6-C7-C8 -164°, 0.000
2: C1-N2-C4-O5 161°; O5-C6-C7-C8 -162°, 0.041
3: C1-N2-C4-O5 49°; O5-C6-C7-C8 -162°, 0.047

CSC[C@@](N)([SiH3])C#N

1: C1-S2-C3-C4 89°; S2-C3-C4-N5 58°; C3-C4-N5-H14 -175°, 0.000
2: C1-S2-C3-C4 -100°; S2-C3-C4-N5 55°; C3-C4-N5-H14 -179°, 0.063
3: C1-S2-C3-C4 91°; S2-C3-C4-N5 54°; C3-C4-N5-H14 -56°, 0.072
4: C1-S2-C3-C4 -154°; S2-C3-C4-N5 65°; C3-C4-N5-H14 -55°, 0.094
5: C1-S2-C3-C4 168°; S2-C3-C4-N5 -175°; C3-C4-N5-H14 -179°, 0.126